Proton affinities, computed (isolated molecules, 298.15 K, machine-learned potential, ±0.5 kcal/mol)

C[Si](C)(C)C1CNC1:

| ion formed | atom | proton affinity (kcal/mol) |
| --- | --- | --- |
| C[Si](C)(C)C1C[NH2+]C1 | N | 230.2 |

C[Si](C)(C)C1CNCO1:

| ion formed | atom | proton affinity (kcal/mol) |
| --- | --- | --- |
| C[Si](C)(C)C1C[NH2+]CO1 | N | 222.9 |

C[Si](C)(C)C1COCCC1N:

| ion formed | atom | proton affinity (kcal/mol) |
| --- | --- | --- |
| C[Si](C)(C)C1COCCC1[NH3+] | N | 224.3 |
| C[Si](C)(C)C1C[OH+]CCC1N | O | 204.3 |

C[Si](C)(C)C1CSCO1:

| ion formed | atom | proton affinity (kcal/mol) |
| --- | --- | --- |
| C[Si](C)(C)C1C[SH+]CO1 | S | 203.5 |
| C[Si](C)(C)C1CSC[OH+]1 | O | 196.2 |

C[Si](C)(C)C1CSc2cnsc2C1NOC(N)=O:

| ion formed | atom | proton affinity (kcal/mol) |
| --- | --- | --- |
| C[Si](C)(C)C1CSc2c[nH+]sc2C1NOC(N)=O | N | 220.0 |
| C[Si](C)(C)C1CSc2cnsc2C1[NH2+]OC(N)=O | N | 217.2 |
| C[Si](C)(C)C1CSc2cnsc2C1NOC(N)=[OH+] | O | 213.1 |
| C[Si](C)(C)C1C[SH+]c2cnsc2C1NOC(N)=O | S | 204.2 |
| C[Si](C)(C)C1CSc2cnsc2C1N[OH+]C(N)=O | O | 182.2 |

C[Si](C)(C)C1OCCC(N=Cc2nnc3ccncc3n2)S1:

| ion formed | atom | proton affinity (kcal/mol) |
| --- | --- | --- |
| C[Si](C)(C)C1OCCC([NH+]=Cc2nnc3ccncc3n2)S1 | N | 227.4 |
| C[Si](C)(C)C1OCCC(N=Cc2nc3cnccc3n[nH+]2)S1 | N | 220.4 |
| C[Si](C)(C)C1OCCC(N=Cc2nnc3cc[nH+]cc3n2)S1 | N | 213.8 |
| C[Si](C)(C)C1OCCC(N=Cc2nnc3ccncc3[nH+]2)S1 | N | 213.0 |
| C[Si](C)(C)C1OCCC(N=Cc2n[nH+]c3ccncc3n2)S1 | N | 209.1 |
| C[Si](C)(C)C1OCCC(N=Cc2nnc3ccncc3n2)[SH+]1 | S | 204.6 |

C[Si](C)(C)CC(=O)c1ccncc1:

| ion formed | atom | proton affinity (kcal/mol) |
| --- | --- | --- |
| C[Si](C)(C)CC(=O)c1cc[nH+]cc1 | N | 223.0 |
| C[Si](C)(C)CC(=[OH+])c1ccncc1 | O | 207.9 |

C[Si](C)(C)CC(=O)c1cnc[nH]1:

| ion formed | atom | proton affinity (kcal/mol) |
| --- | --- | --- |
| C[Si](C)(C)CC(=O)c1c[nH+]c[nH]1 | N | 225.0 |
| C[Si](C)(C)CC(=[OH+])c1cnc[nH]1 | O | 212.8 |